Calculated reaction energies (gas phase, 298.15 K, ±0.02 eV)

| reaction | type | ΔH (eV) | ΔG (eV) |
| --- | --- | --- | --- |
| C=CCCC(N)SC + C ⇌ C=CCCC + CSCN | exchange of groups with methane | 0.262 | 0.151 |
| C=CCCC(N)SC + [H][H] ⇌ CCCCC(N)SC | hydrogenation of the C=C bond | -1.269 | -0.881 |